**Reaction energies, computed (isolated molecules, 298.15 K, ±3 kJ/mol)**

reaction: type, reaction enthalpy (kJ/mol)
- CC(=O)CCc1nc(NCO)ns1 + CN (methylamine) → CN=C(C)CCc1nc(NCO)ns1 + O (water): imine formation with methylamine, -3